## Conformers (computed, isolated molecules, atoms numbered as in the SMILES, hydrogens last, from a machine-learned potential, ±0.004 eV)

### C/C(=C\c1ccc(N)cc1)c1cccs1

| conformer | shape | ΔE (eV) |
| --- | --- | --- |
| 1 | C2-C3-C4-C5 41°; C6-C7-N8-H22 -156°; C1-C2-C11-C12 1° | 0.000 |
| 2 | C2-C3-C4-C5 -39°; C6-C7-N8-H22 -27°; C1-C2-C11-C12 156° | 0.030 |
| 3 | C2-C3-C4-C5 42°; C6-C7-N8-H22 -158°; C1-C2-C11-C12 155° | 0.055 |

### C/C(=C\c1ccc([N+](=O)[O-])cc1)[C@@H]1CO1

| conformer | shape | ΔE (eV) |
| --- | --- | --- |
| 1 | C2-C3-C4-C5 -143°; C6-C7-N8-O9 -1°; C1-C2-C13-C14 -109° | 0.000 |
| 2 | C2-C3-C4-C5 -39°; C6-C7-N8-O9 -180°; C1-C2-C13-C14 -107° | 0.006 |
| 3 | C2-C3-C4-C5 140°; C6-C7-N8-O9 -180°; C1-C2-C13-C14 140° | 0.074 |

### C/C(=C\c1ccc([N+](=O)[O-])cc1)CCO

| conformer | shape | ΔE (eV) |
| --- | --- | --- |
| 1 | C2-C3-C4-C5 141°; C6-C7-N8-O9 0°; C1-C2-C13-C14 75°; C2-C13-C14-O15 64°; C13-C14-O15-H28 -48° | 0.000 |
| 2 | C2-C3-C4-C5 140°; C6-C7-N8-O9 180°; C1-C2-C13-C14 56°; C2-C13-C14-O15 53°; C13-C14-O15-H28 54° | 0.032 |
| 3 | C2-C3-C4-C5 144°; C6-C7-N8-O9 0°; C1-C2-C13-C14 80°; C2-C13-C14-O15 -64°; C13-C14-O15-H28 -179° | 0.048 |
| 4 | C2-C3-C4-C5 39°; C6-C7-N8-O9 -2°; C1-C2-C13-C14 -65°; C2-C13-C14-O15 177°; C13-C14-O15-H28 64° | 0.055 |
| 5 | C2-C3-C4-C5 -45°; C6-C7-N8-O9 0°; C1-C2-C13-C14 -165°; C2-C13-C14-O15 66°; C13-C14-O15-H28 -49° | 0.063 |

### C/C(=C/c1ccc([N+](=O)[O-])cc1)CN

| conformer | shape | ΔE (eV) |
| --- | --- | --- |
| 1 | C2-C3-C4-C5 37°; C6-C7-N8-O9 0°; C1-C2-C13-N14 86°; C2-C13-N14-H25 -170° | 0.000 |
| 2 | C2-C3-C4-C5 -138°; C6-C7-N8-O9 1°; C1-C2-C13-N14 -51°; C2-C13-N14-H25 63° | 0.047 |
| 3 | C2-C3-C4-C5 91°; C6-C7-N8-O9 0°; C1-C2-C13-N14 -180°; C2-C13-N14-H25 58° | 0.160 |

### C/C(=C\c1ccc([N+](=O)[O-])cc1)CN

| conformer | shape | ΔE (eV) |
| --- | --- | --- |
| 1 | C2-C3-C4-C5 142°; C6-C7-N8-O9 179°; C1-C2-C13-N14 -62°; C2-C13-N14-H25 -70° | 0.000 |
| 2 | C2-C3-C4-C5 -140°; C6-C7-N8-O9 1°; C1-C2-C13-N14 -174°; C2-C13-N14-H25 71° | 0.000 |
| 3 | C2-C3-C4-C5 40°; C6-C7-N8-O9 179°; C1-C2-C13-N14 -178°; C2-C13-N14-H25 -62° | 0.006 |
| 4 | C2-C3-C4-C5 143°; C6-C7-N8-O9 180°; C1-C2-C13-N14 62°; C2-C13-N14-H25 -64° | 0.017 |
| 5 | C2-C3-C4-C5 90°; C6-C7-N8-O9 -180°; C1-C2-C13-N14 -180°; C2-C13-N14-H25 -60° | 0.070 |

### C/C(=C/c1ccc([N+](=O)[O-])cc1)c1ccccc1

| conformer | shape | ΔE (eV) |
| --- | --- | --- |
| 1 | C2-C3-C4-C5 145°; C6-C7-N8-O9 -2°; C1-C2-C13-C14 -55° | 0.000 |
| 2 | C2-C3-C4-C5 150°; C6-C7-N8-O9 -180°; C1-C2-C13-C14 120° | 0.000 |